**Geometry, calculated (gas phase, Å, at the energy minimum)**

**CO[C@H]1CN[C@@](COC(F)(F)F)(NC(=O)c2[nH]cnc2SC)C1, C12H17F3N4O3S**

Rotational constants (GHz): 0.368, 0.140, 0.116

40
CO[C@H]1CN[C@@](COC(F)(F)F)(NC(=O)c2[nH]cnc2SC)C1 C12H17F3N4O3S
C -0.579 2.905 1.953
O -0.496 1.499 1.867
C 0.845 1.029 1.910
C 0.800 -0.488 2.151
N 1.584 -1.061 1.058
C 1.409 -0.193 -0.079
C 2.405 -0.499 -1.186
O 3.725 -0.258 -0.681
C 4.710 -0.796 -1.402
F 4.649 -2.131 -1.450
F 4.710 -0.370 -2.674
F 5.863 -0.454 -0.853
N 0.062 -0.256 -0.678
C -0.532 -1.429 -0.976
O 0.045 -2.516 -0.973
C -1.967 -1.373 -1.301
N -2.610 -2.549 -1.578
C -3.917 -2.264 -1.766
N -4.165 -0.978 -1.645
C -2.951 -0.405 -1.355
S -2.768 1.322 -1.142
C -3.664 1.513 0.417
C 1.568 1.181 0.563
H -0.117 3.266 2.876
H -1.634 3.163 1.956
H -0.097 3.397 1.104
H 1.375 1.557 2.706
H -0.252 -0.788 2.135
H 1.227 -0.771 3.111
H 1.325 -2.014 0.836
H 2.299 -1.539 -1.490
H 2.220 0.157 -2.035
H -0.548 0.549 -0.589
H -2.139 -3.439 -1.604
H -4.649 -3.019 -1.994
H -3.101 1.064 1.231
H -4.646 1.059 0.318
H -3.774 2.582 0.585
H 2.629 1.364 0.716
H 1.155 1.983 -0.046

**NC(=O)[C@@H]1C=C[C@H](Br)C=C1, C7H8BrNO**

Rotational constants (GHz): 1.840, 0.579, 0.530

18
NC(=O)[C@@H]1C=C[C@H](Br)C=C1 C7H8BrNO
N 0.762 1.656 1.216
C -0.439 1.149 1.585
O -0.997 1.433 2.626
C -1.057 0.152 0.586
C -0.388 -1.176 0.776
C 0.394 -1.740 -0.147
C 0.653 -1.102 -1.460
Br 2.560 -0.474 -1.475
C -0.202 0.073 -1.754
C -0.975 0.641 -0.826
H 1.264 2.200 1.895
H 1.258 1.296 0.420
H -2.100 0.083 0.897
H -0.544 -1.667 1.728
H 0.879 -2.686 0.046
H 0.664 -1.820 -2.274
H -0.161 0.473 -2.758
H -1.569 1.508 -1.081

**CC(C)(C)C[C@H](C(=O)O)c1ccccc1, C13H18O2**

Rotational constants (GHz): 0.954, 0.377, 0.336

33
CC(C)(C)C[C@H](C(=O)O)c1ccccc1 C13H18O2
C 1.582 1.892 1.401
C 1.116 1.885 -0.055
C 2.294 1.544 -0.964
C 0.598 3.278 -0.412
C -0.052 0.902 -0.236
C 0.283 -0.584 -0.070
C 0.887 -1.161 -1.330
O 0.580 -0.865 -2.455
O 1.803 -2.113 -1.056
C -0.955 -1.398 0.257
C -1.037 -2.102 1.455
C -2.180 -2.829 1.773
C -3.252 -2.859 0.890
C -3.175 -2.161 -0.311
C -2.034 -1.436 -0.628
H 0.758 2.142 2.071
H 2.369 2.635 1.542
H 1.986 0.926 1.704
H 2.735 0.579 -0.707
H 1.990 1.512 -2.010
H 3.077 2.295 -0.856
H 1.376 4.028 -0.265
H -0.255 3.548 0.212
H 0.282 3.316 -1.455
H -0.824 1.156 0.493
H -0.490 1.039 -1.227
H 0.999 -0.732 0.737
H 2.086 -2.468 -1.909
H -0.201 -2.083 2.142
H -2.229 -3.371 2.707
H -4.140 -3.425 1.133
H -4.004 -2.185 -1.004
H -1.972 -0.905 -1.568